Computed tautomeric equilibria (gas phase, 298.15 K, ±2 kJ/mol)

tautomer A                tautomer B                   ΔH (A to B) (kJ/mol)  ΔG (A to B) (kJ/mol)
CCc1ncccc1NC(C)=O         CCc1ncccc1N=C(C)O            40.4                  42.3
CCc1ncccc1NC(C)=O         C=C(O)Nc1cccnc1CC            100.4                 103.0
CCc1ncccc1NC(C)=O         CC=C1NC=CC=C1NC(C)=O         84.9                  82.7
CCc1ncccc1NC(C)=O         C=C(O)NC1=CC=CNC1=CC         185.1                 185.7
CCc1ncccc1OC              CC=C1NC=CC=C1OC              84.5                  83.1
CCc1ncccc1OC(C)=O         CC=C1NC=CC=C1OC(C)=O         89.1                  86.9
CCc1ncccc1OC(C)=O         C=C(O)Oc1cccnc1CC            101.8                 103.4
CCc1ncccc1OC(C)=O         C=C(O)OC1=CC=CNC1=CC         190.8                 190.6
CCc1ncccc1S               C=CC1NC=CCC1=S               162.9                 164.0
CCc1ncccc1S               CC=C1NC=CC=C1S               83.8                  83.6
CCc1ncccc1S               C=CC1=C(S)CC=CN1             120.5                 120.3
CCc1ncccc1S               CC=C1NC=CCC1=S               121.1                 118.9
CCc1ncccc1S(C)(=O)=O      CC=C1NC=CC=C1S(C)(=O)=O      80.9                  78.9
CN(C)c1cccnc1C(N)=O       CN(C)c1cccnc1C(=N)O          48.7                  49.8
CN(C)c1cccnc1O            CN(C)c1ccc[nH]c1=O           -13.8                 -13.4
CN(C)c1cccnc1S            CN(C)c1ccc[nH]c1=S           6.2                   7.8
CN(C)c1ncccc1O            CN(C)C1=NC=CCC1=O            73.2                  68.4
COC(=O)c1cccnc1C(C)=O     C=C(O)c1ncccc1C(=O)OC        41.3                  44.2
COC(=O)c1cccnc1Cc1ccccc1  COC(=O)C1C=CC=NC1=Cc1ccccc1  122.6                 119.8
COC(=O)c1cccnc1Cc1ccccc1  COC(O)=c1cccnc1=Cc1ccccc1    174.0                 172.6
COC(=O)c1cccnc1Cc1ccccc1  COC(=O)C1=CC=CNC1=Cc1ccccc1  75.3                  73.3
COC(=O)c1cccnc1NC(C)=O    C=C(O)N=C1N=CC=CC1C(=O)OC    213.9                 213.3
COC(=O)c1cccnc1NC(C)=O    COC(=O)C1C=CC=NC1=NC(C)=O    158.1                 152.3
COC(=O)c1cccnc1NC(C)=O    C=C(O)Nc1ncccc1C(=O)OC       65.5                  67.7